Distorted molecules, computed positions (nm) and forces (kJ/mol/nm, ±9). Atoms in the order of the SMILES, hydrogens last

# O=C(O)CC[C@@H](O)[C@H]1CO1

Energy above the relaxed shape: 450.5 kJ/mol

{"atoms": ["O", "C", "O", "C", "C", "C", "O", "C", "C", "O", "H", "H", "H", "H", "H", "H", "H", "H", "H", "H"],
 "positions": [[0.1451, -0.0257, -0.1653], [0.0796, 0.0708, -0.1609], [0.1439, 0.1974, -0.1886], [-0.0509, 0.1043, -0.1197], [-0.131, -0.0276, -0.0916], [-0.0673, -0.1087, 0.0438], [0.0186, -0.1975, 0.0109], [-0.0501, -0.019, 0.1629], [0.0661, -0.0536, 0.2346], [0.0788, 0.0396, 0.1434], [0.2492, 0.1887, -0.2361], [-0.0336, 0.1767, -0.035], [-0.0977, 0.1489, -0.1936], [-0.2328, 0.0117, -0.0667], [-0.1428, -0.0831, -0.166], [-0.1748, -0.154, 0.0745], [0.0975, -0.1446, -0.0511], [-0.132, 0.043, 0.2052], [0.1206, -0.132, 0.2321], [0.0726, -0.009, 0.3399]],
 "forces": [[958.0, -3221.0, -86.0], [3661.0, 4997.0, -1035.0], [3314.0, -1092.0, -2057.0], [-393.0, -2991.0, 3979.0], [1080.0, 6105.0, 8944.0], [-9464.0, 2598.0, -866.0], [6188.0, -778.0, -2651.0], [-210.0, -388.0, -1979.0], [-1758.0, 3572.0, 6855.0], [1004.0, 3884.0, -2642.0], [-4614.0, -248.0, 2226.0], [-694.0, -943.0, -620.0], [-2015.0, 2620.0, -3429.0], [608.0, -571.0, 188.0], [-295.0, -4712.0, -6063.0], [2065.0, -264.0, -506.0], [-2898.0, -1941.0, 2100.0], [699.0, -517.0, -489.0], [3001.0, -5457.0, -883.0], [-237.0, -654.0, -990.0]]}

Bond to hydrogen, length, relaxed length, force on H away from its neighbour:
O3–H11 0.1158 0.0966 -5088
C4–H12 0.1128 0.1089 -1178
C4–H13 0.0982 0.1091 4731
C5–H14 0.1119 0.1091 -712
C5–H15 0.0936 0.1091 7653
C6–H16 0.1206 0.1094 -1870
O7–H17 0.1134 0.0968 -4069
C8–H18 0.1111 0.1087 -990
C9–H19 0.0955 0.1080 6215
C9–H20 0.1145 0.1082 -1178

# OCc1cccc(/C=C\Oc2ccccc2)c1

Energy above the relaxed shape: 573.3 kJ/mol

{"atoms": ["O", "C", "C", "C", "C", "C", "C", "C", "C", "O", "C", "C", "C", "C", "C", "C", "C", "H", "H", "H", "H", "H", "H", "H", "H", "H", "H", "H", "H", "H", "H"],
 "positions": [[-0.0102, -0.2449, -0.4102], [-0.0043, -0.1307, -0.3523], [0.1093, -0.1519, -0.2446], [0.2394, -0.2111, -0.2646], [0.3341, -0.2225, -0.1595], [0.2878, -0.1664, -0.0433], [0.1771, -0.1148, -0.0099], [0.1655, -0.0555, 0.1342], [0.0596, -0.0018, 0.1733], [-0.0668, 0.0082, 0.1044], [-0.1367, 0.1201, 0.1584], [-0.274, 0.1204, 0.1323], [-0.3601, 0.2145, 0.1956], [-0.3013, 0.3244, 0.247], [-0.1748, 0.3503, 0.266], [-0.0938, 0.2496, 0.2205], [0.0871, -0.0966, -0.1159], [-0.0317, -0.3187, -0.3594], [-0.0849, -0.0867, -0.2928], [0.0383, -0.0562, -0.4215], [0.2585, -0.2388, -0.37], [0.4155, -0.2688, -0.1937], [0.3863, -0.1917, 0.0274], [0.2422, -0.091, 0.1924], [0.0591, 0.0171, 0.2942], [-0.3088, 0.0362, 0.0877], [-0.4549, 0.2106, 0.1654], [-0.3683, 0.4145, 0.2797], [-0.119, 0.4308, 0.3138], [0.026, 0.2422, 0.2396], [-0.0104, -0.0516, -0.0821]],
 "forces": [[-1422.0, -3262.0, -5314.0], [4079.0, 3582.0, 4011.0], [753.0, 1856.0, 2009.0], [-1388.0, 464.0, -1050.0], [-6243.0, 1885.0, -3239.0], [11094.0, -4802.0, 1951.0], [-4262.0, 3898.0, 2268.0], [1898.0, -3415.0, -6454.0], [-5185.0, 2042.0, 5434.0], [2037.0, 2355.0, 2486.0], [-1753.0, 2790.0, -122.0], [1068.0, 1064.0, 2592.0], [4310.0, -1494.0, -2003.0], [-6200.0, 4652.0, 1999.0], [4853.0, -1130.0, -106.0], [5607.0, -4773.0, -743.0], [-2053.0, -397.0, 216.0], [-488.0, -1223.0, 1510.0], [-625.0, -329.0, -557.0], [-649.0, -151.0, -18.0], [222.0, -233.0, 760.0], [3540.0, -1397.0, 168.0], [-2843.0, 1290.0, -341.0], [1515.0, 10.0, 1555.0], [-674.0, 18.0, -3031.0], [-1371.0, -2129.0, -1423.0], [-3672.0, 8.0, -394.0], [641.0, -1858.0, -516.0], [-979.0, 200.0, -144.0], [-2802.0, 895.0, -354.0], [985.0, -414.0, -1148.0]]}

Bond to hydrogen, length, relaxed length, force on H away from its neighbour:
O1–H18 0.0921 0.0959 1926
C2–H19 0.1094 0.1094 25
C2–H20 0.1102 0.1090 -342
C4–H21 0.1106 0.1081 -627
C5–H22 0.0997 0.1081 3481
C6–H23 0.1239 0.1083 -2719
C8–H24 0.1026 0.1082 2011
C9–H25 0.1224 0.1083 -2989
C12–H26 0.1014 0.1082 2863
C13–H27 0.0996 0.1080 3615
C14–H28 0.1169 0.1080 -1943
C15–H29 0.1090 0.1081 -417
C16–H30 0.1215 0.1080 -2872
C17–H31 0.1126 0.1079 -1363

# FC(F)(F)NC(=S)NC(F)(F)F

Energy above the relaxed shape: 145.1 kJ/mol

{"atoms": ["F", "C", "F", "F", "N", "C", "S", "N", "C", "F", "F", "F", "H", "H"],
 "positions": [[-0.1584, -0.0616, 0.1585], [-0.0593, 0.0187, 0.1719], [-0.0424, 0.0036, 0.329], [-0.0933, 0.1418, 0.1719], [0.0643, -0.0215, 0.1363], [0.0925, -0.0069, 0.001], [0.2463, 0.0139, -0.0499], [-0.0181, -0.0152, -0.0786], [-0.0162, -0.0053, -0.2198], [0.0539, -0.1016, -0.2781], [-0.1429, -0.0169, -0.2602], [0.0307, 0.1108, -0.2619], [0.1458, -0.0094, 0.1943], [-0.1054, -0.0478, -0.0406]],
 "forces": [[-1133.0, -510.0, -1974.0], [627.0, -547.0, 9341.0], [78.0, 126.0, -2210.0], [-579.0, 1344.0, -1866.0], [560.0, -282.0, -3072.0], [1124.0, -302.0, -381.0], [-63.0, 15.0, -48.0], [-94.0, 59.0, 40.0], [-23.0, 4.0, -212.0], [-26.0, 29.0, 70.0], [13.0, -2.0, 33.0], [-8.0, -7.0, 46.0], [-429.0, 220.0, 441.0], [-45.0, -147.0, -209.0]]}

Bond to hydrogen, length, relaxed length, force on H away from its neighbour:
N5–H13 0.1008 0.1008 -67
N8–H14 0.1006 0.1006 8

# ClCc1cccc(Oc2ccccc2)c1

Energy above the relaxed shape: 65.5 kJ/mol

{"atoms": ["Cl", "C", "C", "C", "C", "C", "C", "O", "C", "C", "C", "C", "C", "C", "C", "H", "H", "H", "H", "H", "H", "H", "H", "H", "H", "H"],
 "positions": [[-0.2886, 0.1671, -0.2245], [-0.2753, -0.0105, -0.2082], [-0.2309, -0.0471, -0.0695], [-0.3266, -0.0722, 0.0334], [-0.2794, -0.1044, 0.1636], [-0.1475, -0.115, 0.1911], [-0.0546, -0.0879, 0.0895], [0.0754, -0.0983, 0.1222], [0.1721, -0.0162, 0.0633], [0.1419, 0.12, 0.0394], [0.2491, 0.2061, -0.0129], [0.3669, 0.1461, -0.0426], [0.3913, 0.0103, -0.0211], [0.2911, -0.0677, 0.0321], [-0.0969, -0.0532, -0.0366], [-0.3783, -0.0462, -0.2209], [-0.2104, -0.0471, -0.2797], [-0.4329, -0.068, 0.0094], [-0.3523, -0.1268, 0.2421], [-0.1103, -0.136, 0.292], [0.0485, 0.1626, 0.0698], [0.2287, 0.3047, -0.0282], [0.444, 0.2048, -0.0832], [0.4906, -0.0345, -0.0436], [0.3105, -0.1766, 0.0553], [-0.0242, -0.0328, -0.1147]],
 "forces": [[183.0, 179.0, -154.0], [-1813.0, 352.0, 2125.0], [-1451.0, -136.0, 1203.0], [1087.0, -11.0, -293.0], [-2374.0, -110.0, -898.0], [1750.0, 231.0, 361.0], [-672.0, 215.0, 449.0], [1570.0, -179.0, 261.0], [-3502.0, 2240.0, 178.0], [2449.0, 617.0, -292.0], [-2865.0, -4124.0, 1534.0], [1048.0, -657.0, -221.0], [761.0, 163.0, -191.0], [2318.0, -3146.0, 169.0], [524.0, -20.0, -971.0], [438.0, -60.0, -287.0], [1117.0, -543.0, -1500.0], [280.0, 6.0, 219.0], [240.0, 189.0, -306.0], [-165.0, -35.0, -475.0], [-325.0, 27.0, -48.0], [-317.0, 2414.0, -385.0], [909.0, 611.0, -429.0], [-922.0, 463.0, 146.0], [-296.0, 1325.0, -361.0], [25.0, -10.0, 168.0]]}

Bond to hydrogen, length, relaxed length, force on H away from its neighbour:
C2–H16 0.1097 0.1086 -358
C2–H17 0.1033 0.1085 1933
C4–H18 0.1091 0.1083 -321
C5–H19 0.1094 0.1081 -418
C6–H20 0.1096 0.1080 -487
C10–H21 0.1071 0.1080 281
C11–H22 0.1018 0.1081 2458
C12–H23 0.1051 0.1080 1174
C13–H24 0.1112 0.1082 -1039
C14–H25 0.1130 0.1080 -1402
C15–H26 0.1086 0.1081 -106

# C=CO[C@@H](/C=C/NC(C)=O)[S@](C)=O

Energy above the relaxed shape: 54.7 kJ/mol

{"atoms": ["C", "C", "O", "C", "C", "C", "N", "C", "C", "O", "S", "C", "O", "H", "H", "H", "H", "H", "H", "H", "H", "H", "H", "H", "H", "H"],
 "positions": [[-0.3343, -0.0111, -0.249], [-0.2952, 0.0441, -0.1344], [-0.1788, 0.0231, -0.0659], [-0.0801, -0.0557, -0.1264], [0.0535, -0.027, -0.0686], [0.0739, 0.0656, 0.0252], [0.1988, 0.0919, 0.0803], [0.218, 0.1878, 0.177], [0.3613, 0.2085, 0.2329], [0.1264, 0.2532, 0.2222], [-0.1194, -0.2373, -0.1071], [-0.1194, -0.2392, 0.072], [0.0034, -0.3072, -0.1531], [-0.4299, 0.0184, -0.289], [-0.2773, -0.0847, -0.3033], [-0.356, 0.1154, -0.081], [-0.0796, -0.0423, -0.235], [0.1339, -0.0892, -0.1061], [-0.005, 0.1276, 0.0648], [0.2783, 0.0403, 0.0472], [0.3996, 0.2972, 0.173], [0.4251, 0.1231, 0.193], [0.3633, 0.2213, 0.3276], [-0.0218, -0.208, 0.1083], [-0.1977, -0.1726, 0.1075], [-0.1405, -0.3418, 0.1014]],
 "forces": [[21.0, 1.0, 27.0], [12.0, -19.0, -24.0], [-23.0, 14.0, 5.0], [-14.0, -17.0, 5.0], [35.0, -1.0, -3.0], [-16.0, 46.0, -32.0], [373.0, 151.0, 94.0], [416.0, 264.0, 1261.0], [201.0, -1406.0, -9201.0], [-214.0, 24.0, -199.0], [-6.0, -15.0, -15.0], [16.0, -22.0, 4.0], [4.0, 4.0, 2.0], [-9.0, 7.0, -10.0], [0.0, -1.0, 4.0], [-2.0, 7.0, 8.0], [5.0, 0.0, 6.0], [-10.0, 16.0, -3.0], [-8.0, 8.0, 9.0], [22.0, -39.0, 1.0], [-351.0, -743.0, 1078.0], [-515.0, 886.0, 994.0], [79.0, 807.0, 5985.0], [-1.0, -1.0, -3.0], [-11.0, 9.0, 14.0], [-3.0, 18.0, -7.0]]}

Bond to hydrogen, length, relaxed length, force on H away from its neighbour:
C1–H14 0.1077 0.1077 14
C1–H15 0.1078 0.1078 -1
C2–H16 0.1079 0.1079 10
C4–H17 0.1094 0.1094 -6
C5–H18 0.1083 0.1083 -16
C6–H19 0.1079 0.1079 14
N7–H20 0.1004 0.1004 37
C9–H21 0.1137 0.1089 -1266
C9–H22 0.1138 0.1089 -1302
C9–H23 0.0956 0.1085 6039
C12–H24 0.1087 0.1087 -2
C12–H25 0.1088 0.1088 18
C12–H26 0.1088 0.1088 -18

# CCC/C=C\CCl

Energy above the relaxed shape: 36.7 kJ/mol

{"atoms": ["C", "C", "C", "C", "C", "C", "Cl", "H", "H", "H", "H", "H", "H", "H", "H", "H", "H", "H"],
 "positions": [[0.0607, 0.0568, 0.1818], [0.0681, -0.0893, 0.1446], [-0.0092, -0.1225, 0.022], [0.05, -0.0702, -0.1059], [-0.0018, 0.0265, -0.1775], [-0.1255, 0.1036, -0.1655], [-0.0982, 0.2756, -0.1233], [-0.0417, 0.0917, 0.1993], [0.1174, 0.0834, 0.2679], [0.0966, 0.1203, 0.0979], [0.1686, -0.1188, 0.1319], [0.0259, -0.1475, 0.2295], [-0.0155, -0.2325, 0.0115], [-0.1156, -0.0925, 0.0317], [0.1457, -0.108, -0.1298], [0.0625, 0.0616, -0.2675], [-0.1854, 0.1052, -0.2514], [-0.1864, 0.0606, -0.0842]],
 "forces": [[-337.0, 1025.0, -1301.0], [-1081.0, 203.0, 1613.0], [-1359.0, -1170.0, -1139.0], [-844.0, -184.0, 1951.0], [1952.0, 1789.0, -3550.0], [-616.0, -571.0, 2333.0], [181.0, -19.0, -6.0], [14.0, -300.0, 14.0], [509.0, -14.0, 657.0], [-66.0, -337.0, 427.0], [1223.0, -370.0, -53.0], [353.0, 151.0, -489.0], [132.0, 303.0, 104.0], [574.0, 88.0, 29.0], [809.0, -348.0, -415.0], [-1052.0, -606.0, 1404.0], [-508.0, -40.0, -1281.0], [117.0, 401.0, -295.0]]}

Bond to hydrogen, length, relaxed length, force on H away from its neighbour:
C1–H8 0.1096 0.1091 -106
C1–H9 0.1065 0.1089 799
C1–H10 0.1112 0.1089 -536
C2–H11 0.1055 0.1093 1275
C2–H12 0.1112 0.1091 -586
C3–H13 0.1107 0.1093 -319
C3–H14 0.1110 0.1091 -524
C4–H15 0.1056 0.1085 951
C5–H16 0.1160 0.1084 -1855
C6–H17 0.1047 0.1087 1341
C6–H18 0.1103 0.1083 -438

# C/C(=C\P(C)C)c1ccc(C#N)cc1

Energy above the relaxed shape: 807.5 kJ/mol

{"atoms": ["C", "C", "C", "P", "C", "C", "C", "C", "C", "C", "C", "N", "C", "C", "H", "H", "H", "H", "H", "H", "H", "H", "H", "H", "H", "H", "H", "H"],
 "positions": [[-0.1476, -0.0151, 0.182], [-0.0576, -0.0123, 0.0702], [-0.0732, -0.1029, -0.0336], [-0.1752, -0.2316, -0.0257], [-0.0513, -0.3873, -0.0777], [-0.2424, -0.233, -0.2087], [0.0438, 0.1026, 0.0513], [0.1746, 0.0783, 0.0023], [0.2439, 0.1851, -0.0068], [0.2103, 0.3164, 0.0487], [0.3156, 0.419, 0.0385], [0.3882, 0.4986, 0.0182], [0.1117, 0.3265, 0.1021], [0.0052, 0.2279, 0.1041], [-0.093, -0.0065, 0.2779], [-0.211, -0.0968, 0.1871], [-0.2042, 0.0508, 0.1907], [-0.0018, -0.085, -0.1038], [-0.0986, -0.4706, -0.1118], [0.0178, -0.3565, -0.1662], [0.0143, -0.3976, 0.017], [-0.162, -0.2239, -0.2715], [-0.3103, -0.1373, -0.2005], [-0.2917, -0.3207, -0.2474], [0.1925, -0.0033, -0.0335], [0.3658, 0.1677, -0.0546], [0.0722, 0.4169, 0.134], [-0.0821, 0.2587, 0.1594]],
 "forces": [[8389.0, -7751.0, 1741.0], [715.0, -120.0, -3148.0], [2176.0, 3943.0, 2857.0], [-2242.0, -6287.0, -2390.0], [2962.0, 4540.0, 1611.0], [-2289.0, 2282.0, 2918.0], [-3688.0, -482.0, 2687.0], [-5850.0, 6109.0, 3449.0], [8457.0, 3247.0, -1870.0], [20578.0, -3537.0, -10469.0], [-6276.0, -6227.0, 1054.0], [5476.0, 5795.0, -1259.0], [-20993.0, 2031.0, 9288.0], [2843.0, -1283.0, -537.0], [95.0, -431.0, -291.0], [-631.0, -2017.0, -77.0], [-8401.0, 10782.0, 536.0], [1616.0, 13.0, -2514.0], [-1651.0, -2284.0, -228.0], [-1030.0, -76.0, 1522.0], [-961.0, -444.0, -1639.0], [1998.0, 963.0, -1443.0], [1058.0, -1859.0, -1028.0], [-704.0, -280.0, 692.0], [2413.0, -8644.0, -3570.0], [-3650.0, 879.0, 1363.0], [-69.0, 1785.0, 1076.0], [-340.0, -647.0, -327.0]]}

Bond to hydrogen, length, relaxed length, force on H away from its neighbour:
C1–H15 0.1107 0.1089 -239
C1–H16 0.1035 0.1086 1974
C1–H17 0.0873 0.1091 13638
C3–H18 0.1017 0.1089 2872
C5–H19 0.1017 0.1090 2716
C5–H20 0.1164 0.1091 -1788
C5–H21 0.1157 0.1089 -1847
C6–H22 0.1024 0.1092 2539
C6–H23 0.1176 0.1088 -2195
C6–H24 0.1078 0.1090 301
C8–H25 0.0909 0.1080 9642
C9–H26 0.1321 0.1080 -3978
C13–H27 0.1037 0.1079 1914
C14–H28 0.1078 0.1079 -77